Molecules in contact, calculated (isolated molecules, best geometry found, against the relaxed molecules far apart, ±0.004 eV)

pair: interaction energy (eV) | closest contact
CC1=NCCO1 with formamide, NC=O: -0.398 | N···H 1.98 Å
O=S(=O)(O)CS with dimethyl ether, COC: -0.507 | H···O 1.58 Å
C#CC/C=C/O with chloroform, ClC(Cl)Cl: -0.208 | C···H 2.55 Å
fluoroform, FC(F)F with dimethyl sulfone, CS(C)(=O)=O: -0.247 | H···O 2.31 Å